Bond strengths, computed (isolated molecules, 298.15 K, from a machine-learned potential, ±0.5 kcal/mol)

CCc1cccc(NC(=O)CC(C)=O)c1

bond: radicals formed, bond dissociation enthalpy (kcal/mol)
- C-C: [CH3] + [CH2]c1cccc(NC(=O)CC(C)=O)c1, 77.7
- C-C: [CH2]C(=O)Nc1cccc(CC)c1 + C[C]=O, 80.9
- C-C: CCc1cccc(N[C]=O)c1 + [CH2]C(C)=O, 82.9
- C-N: CCc1cccc([NH])c1 + CC(=O)C[C]=O, 86.4
- C-C: CCc1cccc(NC(=O)C[C]=O)c1 + [CH3], 86.5
- C-H: C[CH]c1cccc(NC(=O)CC(C)=O)c1 + [H], 87.3
- C-H: CCc1cccc(NC(=O)[CH]C(C)=O)c1 + [H], 90.2
- C-H: [CH2]C(=O)CC(=O)Nc1cccc(CC)c1 + [H], 96.1
- N-H: CCc1cccc([N]C(=O)CC(C)=O)c1 + [H], 99.2
- C-H: [CH2]Cc1cccc(NC(=O)CC(C)=O)c1 + [H], 101.9
- C-C: [CH2]C + CC(=O)CC(=O)Nc1c[c]ccc1, 102.2
- C-H: CCc1c[c]cc(NC(=O)CC(C)=O)c1 + [H], 112.5
- C-N: CCc1c[c]ccc1 + CC(=O)CC([NH])=O, 112.7
- C-H: CCc1[c]c(NC(=O)CC(C)=O)ccc1 + [H], 113.1
- C-H: CCc1[c]ccc(NC(=O)CC(C)=O)c1 + [H], 113.2
- C-H: CCc1cc[c]c(NC(=O)CC(C)=O)c1 + [H], 113.7

COCCCl

- C-O: [CH3] + [O]CCCl, 83.8
- C-Cl: [CH2]COC + [Cl], 84.8
- C-O: C[O] + [CH2]CCl, 84.8
- C-C: [CH2]OC + [CH2]Cl, 85.0
- C-H: CO[CH]CCl + [H], 92.7
- C-H: [CH2]OCCCl + [H], 96.7
- C-H: COC[CH]Cl + [H], 98.5

CC(=O)CNC(=O)CF

- C-C: C[C]=O + [CH2]NC(=O)CF, 78.0
- C-H: CC(=O)[CH]NC(=O)CF + [H], 82.6
- C-C: [CH3] + O=[C]CNC(=O)CF, 87.1
- C-C: CC(=O)CN[C]=O + [CH2]F, 89.4
- C-H: CC(=O)CNC(=O)[CH]F + [H], 95.3
- C-N: [CH2]C(C)=O + [NH]C(=O)CF, 95.4
- C-H: [CH2]C(=O)CNC(=O)CF + [H], 96.4
- C-N: CC(=O)C[NH] + O=[C]CF, 100.8
- C-F: [CH2]C(=O)NCC(C)=O + [F], 108.0
- N-H: CC(=O)C[N]C(=O)CF + [H], 113.5

BrC=CBr

- C-Br: [Br] + [CH]=CBr, 77.8
- C-H: Br[C]=CBr + [H], 107.7

O=C(CCc1ccccc1)OCC1CC1

- C-C: [CH2]C(=O)OCC1CC1 + [CH2]c1ccccc1, 75.2
- C-O: [O]C(=O)CCc1ccccc1 + [CH2]C1CC1, 88.1
- C-H: O=C(C[CH]c1ccccc1)OCC1CC1 + [H], 89.9
- C-C: O=[C]OCC1CC1 + [CH2]Cc1ccccc1, 94.8
- C-H: O=C([CH]Cc1ccccc1)OCC1CC1 + [H], 95.1
- C-H: O=C(CCc1ccccc1)O[CH]C1CC1 + [H], 96.2
- C-C: [CH2]OC(=O)CCc1ccccc1 + [CH]1CC1, 99.7
- C-O: O=[C]CCc1ccccc1 + [O]CC1CC1, 100.7
- C-C: [CH2]CC(=O)OCC1CC1 + [c]1ccccc1, 103.9
- C-H: O=C(CCc1ccccc1)OC[C]1CC1 + [H], 107.4
- C-H: O=C(CCc1ccccc1)OCC1[CH]C1 + [H], 109.0
- C-H: O=C(CCc1[c]cccc1)OCC1CC1 + [H], 112.3
- C-H: O=C(CCc1c[c]ccc1)OCC1CC1 + [H], 112.5
- C-H: O=C(CCc1cc[c]cc1)OCC1CC1 + [H], 112.8

CSc1ccc(C(C)(C)C)[nH]1

- C-S: [CH3] + CC(C)(C)c1ccc([S])[nH]1, 56.7
- C-C: CSc1ccc([C](C)C)[nH]1 + [CH3], 74.2
- N-H: CSC1=CC=C(C(C)(C)C)[N]1 + [H], 84.8
- C-S: C[S] + CC(C)(C)c1cc[c][nH]1, 94.4
- C-H: [CH2]Sc1ccc(C(C)(C)C)[nH]1 + [H], 94.8
- C-H: [CH2]C(C)(C)c1ccc(SC)[nH]1 + [H], 101.9
- C-C: CSc1cc[c][nH]1 + C[C](C)C, 107.2
- C-H: CSc1c[c]c(C(C)(C)C)[nH]1 + [H], 118.6
- C-H: CSc1[c]cc(C(C)(C)C)[nH]1 + [H], 119.6

CSc1ccc(N(C)C)cn1

- C-N: C[N]c1ccc(SC)nc1 + [CH3], 67.3
- C-S: [CH3] + CN(C)c1ccc([S])nc1, 68.4
- C-S: C[S] + CN(C)c1cc[c]nc1, 84.5
- C-H: [CH2]N(C)c1ccc(SC)nc1 + [H], 90.1
- C-H: [CH2]Sc1ccc(N(C)C)cn1 + [H], 94.1
- C-N: CSc1cc[c]cn1 + C[N]C, 94.7
- C-H: CSc1ccc(N(C)C)[c]n1 + [H], 105.2
- C-H: CSc1c[c]c(N(C)C)cn1 + [H], 110.7
- C-H: CSc1[c]cc(N(C)C)cn1 + [H], 112.9